One bond to hydrogen stretched or pressed: calculated positions (Å) and forces (eV/Å, ±0.009); atoms in the order of the SMILES, hydrogens last

molecule                  bond    relaxed length (Å)  length (Å)  force on H, away from its neighbour (eV/Å)  energy above the relaxed shape (eV)
C#CCCC(=O)N(C)CCc1ccccc1  C9–H26  1.090               1.416       -4.421                                      0.979

# C#CCCC(=O)N(C)CCc1ccccc1

atom  x (Å)   y (Å)   z (Å)   Fx (eV/Å)  Fy (eV/Å)  Fz (eV/Å)
C1    3.057   -4.545  -0.866  -0.004     0.003      0.005
C2    2.087   -4.045  -0.353  0.030      -0.014     -0.019
C3    0.927   -3.407  0.265   -0.010     0.014      0.029
C4    1.205   -1.942  0.586   0.007      -0.011     0.001
C5    -0.015  -1.282  1.199   -0.070     -0.046     0.067
O6    -1.043  -1.912  1.414   -0.004     0.008      0.001
N7    0.086   0.039   1.498   0.054      0.443      0.118
C8    1.236   0.842   1.117   0.088      0.015      -0.024
C9    -1.116  0.712   1.972   0.958      3.047      1.225
C10   -2.170  0.919   0.876   0.167      0.357      0.143
C11   -1.576  1.531   -0.360  0.021      -0.003     -0.041
C12   -1.298  2.896   -0.427  -0.023     0.012      0.003
C13   -0.658  3.439   -1.536  0.007      0.013      0.002
C14   -0.281  2.620   -2.595  -0.018     -0.022     0.010
C15   -0.561  1.259   -2.543  0.001      -0.003     -0.016
C16   -1.205  0.721   -1.433  -0.003     -0.006     0.004
H17   3.904   -4.998  -1.318  -0.015     0.008      0.009
H18   0.066   -3.480  -0.398  -0.010     -0.001     -0.009
H19   0.653   -3.936  1.177   0.000      0.001      -0.009
H20   1.493   -1.407  -0.320  0.001      0.010      -0.009
H21   2.050   -1.866  1.272   -0.002     0.003      -0.004
H22   1.233   1.752   1.712   -0.017     -0.039     -0.005
H23   1.212   1.126   0.063   -0.004     -0.003     -0.013
H24   2.162   0.312   1.323   -0.010     -0.027     -0.021
H25   -1.549  0.116   2.774   0.080      0.238      0.118
H26   -0.711  1.961   2.502   -1.277     -3.912     -1.617
H27   -2.609  -0.048  0.637   0.043      -0.061     0.049
H28   -2.958  1.556   1.281   -0.002     -0.022     -0.008
H29   -1.586  3.540   0.395   0.003      -0.006     0.005
H30   -0.452  4.500   -1.574  -0.006     -0.013     0.005
H31   0.217   3.040   -3.457  0.009      0.009      -0.008
H32   -0.283  0.616   -3.368  0.003      0.009      0.010
H33   -1.423  -0.339  -1.393  0.002      -0.004     0.001